Vibrations of C#C[C@@H]1CC[C@@H](CCl)C1=O, C8H9ClO (computed, gas phase, harmonic)

Vibrational wavenumbers, cm⁻¹: 33, 84, 122, 128, 193, 249, 260, 386, 406, 477, 522, 532, 570, 653, 656, 680, 737, 754, 884, 894, 935, 954, 995, 1044, 1069, 1115, 1137, 1177, 1185, 1229, 1283, 1294, 1305, 1326, 1328, 1360, 1380, 1481, 1501, 1512, 1814, 2182, 3013, 3016, 3058, 3064, 3097, 3119, 3130, 3161, 3465
Zero-point energy: 394 kJ/mol
Entropy at 298.15 K (vibrations below 60 cm^-1 counted as 60): 411.3 J/(mol K)
Rotational constants (GHz): 2.206, 0.706, 0.630